Calculated deprotonation enthalpies of O=C(O)OCOc1ccccc1 (gas phase, 298.15 K, from a machine-learned potential, ±2 kJ/mol):

| ion formed | atom | deprotonation enthalpy (kJ/mol) |
| --- | --- | --- |
| O=C([O-])OCOc1ccccc1 | O | 1383 |